## Conformers (calculated, gas phase, atoms numbered as in the SMILES, hydrogens last, machine-learned potential, ±0.4 kJ/mol)

### CSc1cc2cccc(C(=O)O)c2[nH]1

conformer  shape                                                                                          relative energy (kJ/mol)
1          C1-S2-C3-C4 -104°; C8-C9-C10-O11 -180°; C9-C10-O12-H22 180°; hydrogen bond N14-H···O11 2.20 Å  0.0
2          C1-S2-C3-C4 0°; C8-C9-C10-O11 180°; C9-C10-O12-H22 180°; hydrogen bond N14-H···O11 2.17 Å      0.1
3          C1-S2-C3-C4 0°; C8-C9-C10-O11 0°; C9-C10-O12-H22 -180°                                         8.3
4          C1-S2-C3-C4 -1°; C8-C9-C10-O11 179°; C9-C10-O12-H22 -1°; hydrogen bond N14-H···O11 2.11 Å      21.0

### COP(=O)(OC)O[C@@H]1C[C@@H](CN)CO1

conformer  shape                                                                                          relative energy (kJ/mol)
1          C1-O2-P3-O4 -175°; O2-P3-O5-C6 80°; O2-P3-O7-C8 -75°; P3-O7-C8-C9 -146°; C9-C10-C11-N12 177°   0.0
2          C1-O2-P3-O4 -49°; O2-P3-O5-C6 77°; O2-P3-O7-C8 -156°; P3-O7-C8-C9 -102°; C9-C10-C11-N12 -179°  0.2
3          C1-O2-P3-O4 -50°; O2-P3-O5-C6 -175°; O2-P3-O7-C8 99°; P3-O7-C8-C9 -101°; C9-C10-C11-N12 179°   0.2
4          C1-O2-P3-O4 33°; O2-P3-O5-C6 -54°; O2-P3-O7-C8 -88°; P3-O7-C8-C9 -179°; C9-C10-C11-N12 179°    0.5
5          C1-O2-P3-O4 52°; O2-P3-O5-C6 54°; O2-P3-O7-C8 167°; P3-O7-C8-C9 -94°; C9-C10-C11-N12 -67°      0.7

### COP(=O)(OC)O[C@@H]1C[C@H](CN)CO1

conformer  shape                                                                                                                         relative energy (kJ/mol)
1          C1-O2-P3-O4 -57°; O2-P3-O5-C6 -155°; O2-P3-O7-C8 163°; P3-O7-C8-C9 -175°; C9-C10-C11-N12 179°                                 0.0
2          C1-O2-P3-O4 178°; O2-P3-O5-C6 -87°; O2-P3-O7-C8 -168°; P3-O7-C8-C9 -62°; C9-C10-C11-N12 57°; hydrogen bond N12-H···O4 2.25 Å  0.5
3          C1-O2-P3-O4 50°; O2-P3-O5-C6 58°; O2-P3-O7-C8 154°; P3-O7-C8-C9 -115°; C9-C10-C11-N12 -45°                                    6.2
4          C1-O2-P3-O4 -33°; O2-P3-O5-C6 50°; O2-P3-O7-C8 -174°; P3-O7-C8-C9 -71°; C9-C10-C11-N12 -51°                                   7.6
5          C1-O2-P3-O4 -44°; O2-P3-O5-C6 56°; O2-P3-O7-C8 93°; P3-O7-C8-C9 71°; C9-C10-C11-N12 64°                                       9.6